Calculated bond lengths and angles (gas phase, atoms numbered as in the SMILES, hydrogens last):

CN(CC#N)C(=O)Cc1ccc(C#N)cc1

| bond | length (Å) |
| --- | --- |
| C1-N2 | 1.453 |
| N2-C3 | 1.448 |
| C3-C4 | 1.474 |
| C4#N5 | 1.156 |
| N2-C6 | 1.373 |
| C6=O7 | 1.219 |
| C6-C8 | 1.515 |
| C8-C9 | 1.512 |
| C9:C10 | 1.394 |
| C10:C11 | 1.387 |
| C11:C12 | 1.396 |
| C12-C13 | 1.435 |
| C13#N14 | 1.158 |
| C12:C15 | 1.396 |
| C15:C16 | 1.387 |
| C16:C9 | 1.396 |

| angle | value (degrees) |
| --- | --- |
| C1-N2-C3 | 115.6 |
| C1-N2-C6 | 124.3 |
| C3-N2-C6 | 116.2 |
| N2-C3-C4 | 110.9 |
| C3-C4-N5 | 176.8 |
| N2-C6-O7 | 121.5 |
| N2-C6-C8 | 117.5 |
| O7-C6-C8 | 121.0 |
| C6-C8-C9 | 111.4 |
| C8-C9-C10 | 120.4 |
| C8-C9-C16 | 120.5 |
| C10-C9-C16 | 119.1 |
| C9-C10-C11 | 120.8 |
| C10-C11-C12 | 119.6 |

CN(CC(=O)O)C(=O)CC1CC1

| bond | length (Å) |
| --- | --- |
| C1-N2 | 1.454 |
| N2-C3 | 1.457 |
| C3-C4 | 1.526 |
| C4=O5 | 1.201 |
| C4-O6 | 1.334 |
| N2-C7 | 1.351 |
| C7=O8 | 1.237 |
| C7-C9 | 1.508 |
| C9-C10 | 1.519 |
| C10-C11 | 1.500 |
| C11-C12 | 1.504 |
| C12-C10 | 1.506 |

| angle | value (degrees) |
| --- | --- |
| C1-N2-C3 | 116.2 |
| C1-N2-C7 | 125.3 |
| C3-N2-C7 | 118.2 |
| N2-C3-C4 | 112.2 |
| C3-C4-O5 | 122.8 |
| C3-C4-O6 | 114.6 |
| O5-C4-O6 | 122.5 |
| N2-C7-O8 | 120.5 |
| N2-C7-C9 | 119.0 |
| O8-C7-C9 | 120.5 |
| C7-C9-C10 | 112.9 |
| C9-C10-C11 | 120.9 |
| C9-C10-C12 | 122.4 |
| C11-C10-C12 | 60.0 |